Reaction enthalpies from bond strengths (calculated, gas phase, 298.15 K, bond dissociation enthalpies in kJ/mol, machine-learned potential, ±2 kJ/mol)

O=C(CBr)CC(O)Oc1ccccc1 + N (ammonia) → NCBr + O=CCC(O)Oc1ccccc1: ΔH 42.8 kJ/mol
  broken: C-C in O=C(CBr)CC(O)Oc1ccccc1 348.0, N-H in N (ammonia) 448.6
  formed: C-N in NCBr 377.2, C-H in O=CCC(O)Oc1ccccc1 376.6

O=C(CC(O)CCl)C[N+](=O)[O-] + C (methane) → CCC(=O)C[N+](=O)[O-] + OCCCl: ΔH 24.5 kJ/mol
  broken: C-C in O=C(CC(O)CCl)C[N+](=O)[O-] 334.9, C-H in C (methane) 438.0
  formed: C-C in CCC(=O)C[N+](=O)[O-] 353.8, C-H in OCCCl 394.6